A relaxed molecule: calculated positions (bohr); atoms in the order of the SMILES, hydrogens last

CC(=O)[C@@H](C)F:

{"atoms": ["C", "C", "O", "C", "C", "F", "H", "H", "H", "H", "H", "H", "H"],
 "positions": [[-2.209, -2.734, 0.319], [-0.112, -1.386, -1.03], [0.311, -1.625, -3.264], [1.535, 0.413, 0.494], [1.111, 3.119, -0.309], [0.991, 0.173, 3.054], [-3.249, -3.884, -1.022], [-1.434, -3.901, 1.827], [-3.457, -1.367, 1.221], [3.498, -0.147, 0.228], [1.528, 3.309, -2.31], [-0.848, 3.659, 0.024], [2.335, 4.37, 0.767]]}